Calculated isomers (isolated molecules, 298.15 K, from a machine-learned potential, ±0.013 eV)

**C12H8F3NO2**

isomer                                      enthalpy above the lowest of these (eV)
N#C[C@@H]1C(=O)OC[C@@H]1c1ccc(C(F)(F)F)cc1  0.023
N#C[C@@H]1C(=O)OC[C@H]1c1ccc(C(F)(F)F)cc1   0.000

**C14H16N4O3S**

isomer                                         enthalpy above the lowest of these (eV)
NC[C@@]1(C(=O)Nc2nccc3ocnc23)CC[C@@H](C=O)CS1  0.107
NC[C@@]1(C(=O)Nc2nccc3ocnc23)CC[C@H](C=O)CS1   0.000